Relaxed molecules: calculated positions (Å); atoms in the order of the SMILES, hydrogens last

## CC(=O)N[C@H](O)/C=C\[C@H]1CO1

22
CC(=O)N[C@H](O)/C=C\[C@H]1CO1
C -3.123 0.291 0.073
C -2.033 0.104 -0.947
O -2.247 -0.358 -2.061
N -0.789 0.500 -0.581
C 0.305 0.314 -1.519
O 0.490 -1.048 -1.838
C 1.574 0.872 -0.936
C 2.099 0.462 0.221
C 1.497 -0.602 1.056
C 1.954 -0.839 2.421
O 0.743 -0.115 2.197
H -2.735 0.513 1.064
H -3.730 -0.610 0.106
H -3.759 1.113 -0.252
H -0.590 0.707 0.383
H 0.036 0.856 -2.426
H -0.330 -1.310 -2.277
H 2.056 1.667 -1.487
H 2.988 0.949 0.603
H 1.001 -1.405 0.526
H 1.823 -1.817 2.864
H 2.771 -0.243 2.810

## C#C[C@H]1C=CCC[C@@H]1S

19
C#C[C@H]1C=CCC[C@@H]1S
C 0.256 2.797 -1.823
C 0.400 1.900 -1.031
C 0.554 0.797 -0.079
C -0.366 0.990 1.107
C -1.035 -0.009 1.684
C -0.936 -1.438 1.238
C 0.245 -1.655 0.300
C 0.292 -0.555 -0.754
S 1.574 -0.983 -1.964
H 0.132 3.591 -2.517
H 1.593 0.801 0.267
H -0.470 2.002 1.477
H -1.690 0.212 2.517
H -0.844 -2.089 2.109
H -1.867 -1.727 0.741
H 1.180 -1.633 0.866
H 0.177 -2.630 -0.182
H -0.669 -0.507 -1.269
H 1.472 0.138 -2.690